## Bond strengths of COC1CN(NC(C)=O)CCO1 (computed, gas phase, 298.15 K, ±0.5 kcal/mol)

bond	radicals formed	bond dissociation enthalpy (kcal/mol)
C-O	[CH3] + CC(=O)NN1CCOC([O])C1	84.7
C-O	C[O] + CC(=O)NN1C[CH]OCC1	90.9
N-N	COC1C[N]CCO1 + CC([NH])=O	71.3
C-N	COC1CN([NH])CCO1 + C[C]=O	76.0
C-C	COC1CN(N[C]=O)CCO1 + [CH3]	87.4
C-H	[CH2]OC1CN(NC(C)=O)CCO1 + [H]	97.2
C-H	CO[C]1CN(NC(C)=O)CCO1 + [H]	95.4
C-H	COC1[CH]N(NC(C)=O)CCO1 + [H]	93.8
N-H	COC1CN([N]C(C)=O)CCO1 + [H]	84.6
C-H	[CH2]C(=O)NN1CCOC(OC)C1 + [H]	97.8
C-H	COC1CN(NC(C)=O)[CH]CO1 + [H]	95.1
C-H	COC1CN(NC(C)=O)C[CH]O1 + [H]	97.1